# Reaction energies, calculated (isolated molecules, 298.15 K, ±0.5 kcal/mol)

{"reaction": "C1CCC2COC2NC1 + ClCl (chlorine) ⇌ ClC1OC2NCCCCC12 + Cl (hydrogen chloride)", "type": "chlorination of a saturated carbon", "delta_h_kcal_per_mol": -34.6, "gibbs_energy_of_reaction_kcal_per_mol": -33.9}
{"reaction": "C1CCC2COC2NC1 + ClCl (chlorine) ⇌ ClC12CCCCNC1OC2 + Cl (hydrogen chloride)", "type": "chlorination of a saturated carbon", "delta_h_kcal_per_mol": -32.7, "gibbs_energy_of_reaction_kcal_per_mol": -32.2}
{"reaction": "O=C(CCl)CBr + Cl (hydrogen chloride) ⇌ O=C(CCl)CCl + Br (hydrogen bromide)", "type": "exchange of bromine for chlorine", "delta_h_kcal_per_mol": 2.7, "gibbs_energy_of_reaction_kcal_per_mol": 3.0}
{"reaction": "O=C(CCl)CBr + C (methane) ⇌ CC(=O)CBr + CCl (chloromethane)", "type": "exchange of groups with methane", "delta_h_kcal_per_mol": 0.6, "gibbs_energy_of_reaction_kcal_per_mol": -1.2}
{"reaction": "O=C(CCl)CBr + CO (methanol) ⇌ COC(O)(CCl)CBr", "type": "addition of methanol to the carbonyl group", "delta_h_kcal_per_mol": -12.2, "gibbs_energy_of_reaction_kcal_per_mol": 1.4}
{"reaction": "O=C(CCl)CBr + N (ammonia) ⇌ NCC(=O)CCl + Br (hydrogen bromide)", "type": "exchange of bromine for amino", "delta_h_kcal_per_mol": 2.5, "gibbs_energy_of_reaction_kcal_per_mol": 2.5}